**Geometry (calculated, isolated molecules, Å, at the energy minimum)**

**CS[C@@H]1CC[C@@H]1OC[C@H]1COCCC[C@@H](B(O)O)C1, C13H25BO4S**

44
CS[C@@H]1CC[C@@H]1OC[C@H]1COCCC[C@@H](B(O)O)C1 C13H25BO4S
H -1.94 -0.60 3.51
H 4.02 1.23 0.54
C -2.25 -1.49 1.57
H -5.03 1.78 2.06
C 0.63 -0.77 -0.57
C -2.53 -1.40 3.07
C -3.44 -0.52 1.32
C 3.32 -1.33 -1.71
H 0.89 -2.36 -2.01
H -4.08 -0.73 0.46
H -0.89 -2.32 -0.49
H 0.08 1.19 -1.19
H 2.85 4.05 -2.37
H 3.99 -1.83 -2.42
S -2.85 1.18 1.21
O 2.68 3.63 -1.52
C -4.45 2.00 1.16
H 0.21 -0.86 -2.68
H 2.01 2.20 0.41
H 2.98 -2.08 -0.99
C 4.06 -0.21 -1.01
H -4.37 -0.11 3.33
H 4.95 -0.65 -0.55
H 2.98 -0.12 0.85
C 3.29 0.57 0.07
C 2.10 1.45 -0.37
H -4.67 -1.73 2.66
H -5.01 1.69 0.28
H -2.50 -2.48 1.17
O 2.38 1.81 -2.95
H 4.42 0.49 -1.77
O 2.21 -0.85 -2.46
O -0.96 -1.11 1.18
C 0.94 -1.26 -1.97
H -2.42 -2.31 3.66
C 0.71 0.75 -0.40
C -3.95 -0.91 2.72
H 1.31 -1.25 0.14
H 2.27 0.85 -2.95
C -0.76 -1.26 -0.21
H -4.27 3.07 1.11
H -1.52 -0.68 -0.76
H 0.21 0.97 0.54
B 2.40 2.30 -1.68

Rotational constants (GHz): 0.578, 0.169, 0.148

**CS[C@@H]1CC[C@@]2(C)C[C@@H](S(N)(=O)=O)[C@@H](C#N)[C@@H]2C1, C12H20N2O2S2**

38
CS[C@@H]1CC[C@@]2(C)C[C@@H](S(N)(=O)=O)[C@@H](C#N)[C@@H]2C1 C12H20N2O2S2
C 3.94 -2.39 0.99
C -1.38 1.55 -0.77
H -3.77 -2.33 -1.44
C -0.36 1.90 1.48
H 2.40 1.78 1.26
H -1.86 2.51 -0.60
C 1.17 1.89 -0.52
C -1.66 -2.07 0.12
N -1.82 -3.20 -0.07
H 2.59 -0.54 -0.70
C -0.12 1.33 0.08
H -1.32 1.58 1.89
H -1.12 1.49 -1.83
C 2.40 1.38 0.24
H 1.16 2.99 -0.50
H 1.17 -1.83 0.81
H 3.97 -2.60 -0.08
C 2.44 -0.15 0.31
O -3.82 0.80 -2.46
S -3.05 -0.26 -1.90
H 3.09 -2.89 1.45
H -3.17 0.69 0.21
H -0.38 2.99 1.42
S 3.89 -0.61 1.29
H 4.85 -2.76 1.45
H -1.62 -0.51 1.45
H 1.24 1.59 -1.56
O -1.99 -0.88 -2.64
C 1.14 -0.74 0.87
H 0.15 -0.48 -1.00
H 3.31 1.74 -0.24
H 0.41 1.61 2.19
C -2.32 0.37 -0.40
H -5.02 -1.23 -1.78
C -0.01 -0.20 0.05
H 1.04 -0.48 1.92
N -4.11 -1.38 -1.37
C -1.44 -0.65 0.38

Rotational constants (GHz): 0.684, 0.206, 0.178

**CS[C@@H]1CC[C@]2(C)C[C@@H](S(N)(=O)=O)[C@@H](C#N)[C@@H]2C1, C12H20N2O2S2**

38
CS[C@@H]1CC[C@]2(C)C[C@@H](S(N)(=O)=O)[C@@H](C#N)[C@@H]2C1 C12H20N2O2S2
C -1.67 -0.11 -0.11
H 2.49 1.62 0.42
C 0.36 -1.48 -0.57
H -0.05 1.91 1.85
C 0.49 1.04 -0.08
H 0.74 0.35 1.99
C -1.33 0.20 1.37
H 0.25 -1.79 0.48
C 1.83 -4.05 -1.98
C -2.61 0.82 -0.75
H -0.96 2.65 -0.43
N -2.71 2.50 1.70
O -3.81 0.26 2.04
C 2.56 -0.49 -0.01
H -2.14 -1.09 -0.18
H 2.03 -3.57 -2.94
H -3.47 2.61 1.04
H -2.70 3.19 2.44
H -0.18 -2.21 -1.17
H 2.43 -0.79 1.04
C -0.28 -0.10 -0.78
H 2.26 1.21 -1.26
S 2.59 -3.12 -0.64
C 1.84 -1.50 -0.89
C 0.08 2.40 -0.64
O -2.12 1.13 3.65
H 0.70 3.18 -0.18
S -2.61 0.99 2.32
H 3.63 -0.50 -0.21
H 0.76 -4.16 -1.84
H 0.23 2.44 -1.72
H 2.28 -5.04 -1.98
H -0.36 0.09 -1.85
H 2.00 -1.22 -1.94
C 0.03 0.93 1.39
H -1.25 -0.75 1.90
C 2.01 0.91 -0.24
N -3.35 1.54 -1.26

Rotational constants (GHz): 0.658, 0.195, 0.193

**CS[C@@H]1CC[C@@]2(C)NO[C@@H](NO)[C@@H]12, C8H16N2O2S**

29
CS[C@@H]1CC[C@@]2(C)NO[C@@H](NO)[C@@H]12 C8H16N2O2S
H 0.06 2.11 2.29
C -2.04 -3.07 0.47
H 2.16 -0.58 0.73
H 0.27 -0.24 -4.25
H 0.16 3.18 0.89
C 0.68 2.39 1.44
C -0.32 0.64 -0.17
C -0.48 -0.82 0.29
H -1.41 -3.49 -0.31
H -3.03 -3.51 0.40
H 2.00 0.29 2.26
N -0.42 -0.22 -2.50
H -1.40 -0.40 -2.29
N 1.88 1.55 -0.51
C 0.23 -0.86 1.64
O 1.49 0.74 -1.62
H -1.21 1.22 0.08
H -1.63 -3.31 1.45
S -2.22 -1.29 0.25
C 0.06 0.81 -1.63
C 0.94 1.18 0.56
H -0.41 -0.38 2.40
H 0.45 -1.87 1.98
H 1.62 2.79 1.82
H 0.06 -1.46 -0.41
H 1.67 2.51 -0.80
O -0.42 0.28 -3.84
H -0.22 1.81 -2.00
C 1.47 -0.02 1.36

Rotational constants (GHz): 0.824, 0.647, 0.422

**CS[C@@H]1CC[C@@]2(C)NO[C@H](NO)[C@@H]12, C8H16N2O2S**

29
CS[C@@H]1CC[C@@]2(C)NO[C@H](NO)[C@@H]12 C8H16N2O2S
C -0.87 -0.22 -0.80
C 0.51 -0.15 -0.14
H -2.86 -1.66 -2.38
H 1.04 2.69 -0.06
H 2.90 -2.69 2.07
O 0.40 -1.16 1.96
C -1.08 1.33 0.98
H -1.22 2.35 1.34
H -2.98 0.06 -2.86
C 0.40 0.92 0.99
H 0.38 -2.32 0.31
H -1.45 -1.02 -0.32
N 0.74 0.21 2.23
S -0.69 -0.63 -2.54
H 2.66 -1.59 -0.28
H -1.63 0.66 1.64
H 1.29 2.75 1.69
C 1.33 2.10 0.81
C -2.42 -0.87 -2.98
H -1.10 1.90 -1.12
H 2.36 1.77 0.67
C 0.88 -1.41 0.64
H 1.76 0.20 2.29
O 2.62 -2.86 1.17
C -1.52 1.12 -0.47
H -2.60 1.12 -0.60
H -2.45 -1.16 -4.03
H 1.28 0.12 -0.87
N 2.32 -1.56 0.67

Rotational constants (GHz): 0.958, 0.536, 0.405

**CS[C@@H]1CC[C@@]2(NO)CCO[C@]12C(N)=O, C9H16N2O3S**

31
CS[C@@H]1CC[C@@]2(NO)CCO[C@]12C(N)=O C9H16N2O3S
H 2.27 -1.44 -1.12
H 0.78 -0.56 1.96
H -2.90 1.68 -1.71
N 1.50 -0.27 1.31
C 0.36 1.91 1.11
C -0.35 0.13 -0.20
C -1.61 -3.08 -0.18
C 1.88 0.70 -0.83
C -1.04 1.02 -1.26
O 2.46 0.43 2.12
H 0.10 2.71 0.43
S 0.14 -2.66 -0.03
H -0.75 0.93 2.75
C 0.12 -1.12 -0.97
H -1.90 -3.17 -1.22
H 2.92 0.76 -0.51
O -0.49 1.43 -2.26
H 1.02 2.29 1.88
C -0.90 1.25 1.72
H 1.58 -0.65 -2.54
H -1.77 1.90 1.67
H 1.67 1.49 -1.53
H -0.52 -1.30 -1.83
N -2.35 1.25 -1.00
O -1.18 0.04 0.94
H -2.22 -2.33 0.32
H 3.25 -0.09 1.99
C 0.94 0.72 0.36
H -2.79 0.79 -0.22
C 1.55 -0.69 -1.45
H -1.75 -4.03 0.32

Rotational constants (GHz): 0.639, 0.593, 0.470